Calculated electron affinities of radicals (gas phase, 298.15 K, ±0.02 eV):

{"radical": "COC=CCC[O]", "anion": "COC=CCC[O-]", "electron_affinity_ev": 1.953}
{"radical": "[NH]S(=O)(=O)C1CCS1", "anion": "[NH-]S(=O)(=O)C1CCS1", "electron_affinity_ev": 3.449}
{"radical": "NS(=O)(=O)[C]1CCS1", "anion": "NS(=O)(=O)[C-]1CCS1", "electron_affinity_ev": 1.809}